## Calculated reaction energies (gas phase, 298.15 K, ±0.6 kcal/mol)

reaction: ΔH (kcal/mol), Gibbs energy of reaction (kcal/mol)
ON=Cc1cncnc1 + ClCl → ON=Cc1cncnc1Cl + Cl: -30.0, -29.5
O=CN1CCN([N+](=O)[O-])CC1 + ClCl → O=CN1CCN([N+](=O)[O-])C(Cl)C1 + Cl: -31.0, -30.1
C#CC1CC(C2CC2)CO1 + C → C#C + CC1CC(C2CC2)CO1: 3.3, 3.6
C=CCC1=CC1 + C=CC=C → C1=CCC(CC2=CC2)CC1: -40.6, -25.8
NCCC(O)CO[N+](=O)[O-] → NCCC=CO[N+](=O)[O-] + O: 13.6, 1.1
C#CCCOC(=O)OCN + O → C#CCCO + NCOC(=O)O: 2.8, 1.4
C=CCCC#CCC(C)=O + CN → C=CCCC#CCC(C)=NC + O: -0.2, 0.9
CC(C)CNC(=O)C(N)C(C)(C)C + C → CC(C)(C)C + CC(C)CNC(=O)CN: 3.7, 1.6
C#CCN(C)[N+](=O)[O-] + ClCl → C#CC(Cl)N(C)[N+](=O)[O-] + Cl: -26.9, -26.1
CC(c1cc(C(C)(C)C)ncn1)c1ccnnn1 + ClCl → CC(c1ccnnn1)c1ncnc(C(C)(C)C)c1Cl + Cl: -22.8, -21.9
CC(C)CC#CC(F)F + ClCl → CC(C)(Cl)CC#CC(F)F + Cl: -32.7, -31.5